## Reaction energies, calculated (gas phase, 298.15 K, from a machine-learned potential, ±0.04 eV)

reaction: heat of reaction (eV); ΔG (eV)
- CC(C)(C)c1cccc2ccc(N)cc12 + ClCl (chlorine) ⇌ CC(C)(CCl)c1cccc2ccc(N)cc12 + Cl (hydrogen chloride): -1.246; -1.217
- CC(C)(C)c1cccc2ccc(N)cc12 + C (methane) ⇌ CC(C)C (isobutane) + Cc1cccc2ccc(N)cc12: -0.107; -0.209
- CC(C)(C)c1cccc2ccc(N)cc12 + ClCl (chlorine) ⇌ CC(C)(C)c1cccc2c(Cl)cc(N)cc12 + Cl (hydrogen chloride): -1.256; -1.228
- CC(C)(C)c1cccc2ccc(N)cc12 + O[N+](=O)[O-] (nitric acid) ⇌ CC(C)(C)c1cccc2ccc(N)c([N+](=O)[O-])c12 + O (water): -0.850; -0.743